Relaxed molecules: calculated positions (Å); atoms in no particular order

27
C12H13FS
H 1.718 -2.159 -1.159
H 1.203 4.132 1.796
C -3.170 -2.421 -2.843
H 0.352 -1.153 0.518
H 2.555 -1.104 -2.426
C 0.787 0.818 1.201
C 1.598 2.574 3.219
H 1.912 3.252 3.999
H -3.731 -1.127 -1.148
C 1.179 0.331 2.445
C -1.666 -0.969 -1.534
C 0.379 -0.141 0.111
C 1.201 3.067 1.980
H 1.170 -0.736 2.627
H -2.259 -2.676 -3.384
C 1.887 -1.176 -1.581
C 1.302 -0.095 -1.064
H 1.890 0.811 4.410
H -3.910 -2.037 -3.546
C 0.798 2.195 0.977
H 0.482 2.586 0.018
C 1.586 1.203 3.450
C -2.893 -1.451 -1.752
S -1.334 0.298 -0.378
H -0.821 -1.305 -2.127
H 1.479 0.884 -1.495
F -3.696 -3.599 -2.315

Bonds of each atom but hydrogen, with their lengths:
C3: H15 1.090, H19 1.091, C23 1.486, F27 1.394
C6: C10 1.392, C12 1.508, C20 1.395
C7: H8 1.080, C13 1.391, C22 1.390
C10: C6 1.392, H14 1.082, C22 1.391
C11: C23 1.336, S24 1.747, H25 1.086
C12: H4 1.091, C6 1.508, C17 1.495, S24 1.835
C13: H2 1.081, C7 1.391, C20 1.389
C16: H1 1.083, H5 1.080, C17 1.333
C17: C12 1.495, C16 1.333, H26 1.084
C20: C6 1.395, C13 1.389, H21 1.083
C22: C7 1.390, C10 1.391, H18 1.081
C23: C3 1.486, H9 1.083, C11 1.336
S24: C11 1.747, C12 1.835
F27: C3 1.394

Double bonds: C11=C23, C16=C17
Aromatic bonds: C6:C10, C6:C20, C7:C13, C7:C22, C10:C22, C13:C20

SMILES: C=C[C@H](S/C=C/CF)c1ccccc1

Atoms in the order of the SMILES: C16, C17, C12, S24, C11, C23, C3, F27, C6, C10, C22, C7, C13, C20

21
C7H10BNO2
B -0.481 -2.554 0.503
C -0.213 1.361 -1.385
H 2.380 1.691 0.700
H -1.840 -1.594 -1.695
H -0.005 3.314 1.139
C 1.460 2.147 0.334
O -1.330 -3.478 -0.042
H -0.141 2.332 -1.860
H 0.613 2.250 2.186
N 0.864 2.894 1.445
O 0.291 -2.787 1.607
C 0.570 1.088 -0.265
H -1.678 0.627 -2.771
H 0.208 -3.662 1.987
H 1.742 2.865 -0.436
C -1.080 0.401 -1.900
C -0.391 -1.153 -0.173
H -1.358 -4.323 0.406
C 0.472 -0.172 0.324
H 1.084 -0.402 1.189
C -1.169 -0.846 -1.296

Bonds of each atom but hydrogen, with their lengths:
B1: O7 1.368, O11 1.367, C17 1.558
C2: H8 1.083, C12 1.394, C16 1.392
C6: H3 1.090, N10 1.465, C12 1.507, H15 1.090
O7: B1 1.368, H18 0.957
N10: H5 1.013, C6 1.465, H9 1.013
O11: B1 1.367, H14 0.958
C12: C2 1.394, C6 1.507, C19 1.394
C16: C2 1.392, H13 1.080, C21 1.388
C17: B1 1.558, C19 1.398, C21 1.400
C19: C12 1.394, C17 1.398, H20 1.084
C21: H4 1.081, C16 1.388, C17 1.400

Aromatic bonds: C2:C12, C2:C16, C12:C19, C16:C21, C17:C19, C17:C21

SMILES: NCc1cccc(B(O)O)c1

Atoms in the order of the SMILES: N10, C6, C12, C2, C16, C21, C17, B1, O11, O7, C19